Computed enthalpies of homolysis (gas phase, 298.15 K, machine-learned potential, ±1.9 kJ/mol):

NC(=O)c1cc[nH]n1:

bond: radicals formed, enthalpy of homolysis (kJ/mol)
- C-N: [NH2] + O=[C]c1cc[nH]n1, 428
- C-C: N[C]=O + [c]1cc[nH]n1, 454
- N-H: [NH]C(=O)c1cc[nH]n1 + [H], 483
- C-H: NC(=O)c1[c]c[nH]n1 + [H], 512
- C-H: NC(=O)c1c[c][nH]n1 + [H], 502
- N-H: NC(=O)C1=N[N]C=C1 + [H], 456

NCc1cc(O)n[nH]1:

- C-N: [NH2] + [CH2]c1cc(O)n[nH]1, 312
- C-C: [CH2]N + Oc1c[c][nH]n1, 436
- C-O: NCc1c[c]n[nH]1 + [OH], 491
- N-H: [NH]Cc1cc(O)n[nH]1 + [H], 420
- C-H: N[CH]c1cc(O)n[nH]1 + [H], 349
- C-H: NCc1[c]c(O)n[nH]1 + [H], 509
- O-H: NCc1cc([O])n[nH]1 + [H], 363
- N-H: NCC1=CC(O)=N[N]1 + [H], 410

NCc1ccn[nH]1:

- C-N: [NH2] + [CH2]c1ccn[nH]1, 311
- C-C: [CH2]N + [c]1ccn[nH]1, 436
- N-H: [NH]Cc1ccn[nH]1 + [H], 420
- C-H: N[CH]c1ccn[nH]1 + [H], 350
- C-H: NCc1[c]cn[nH]1 + [H], 504
- C-H: NCc1c[c]n[nH]1 + [H], 490
- N-H: NCC1=CC=N[N]1 + [H], 446